Reaction enthalpies from bond strengths, calculated (isolated molecules, 298.15 K, bond dissociation enthalpies in kcal/mol, machine-learned potential, ±0.5 kcal/mol)

CC(N)CCC=O + C (methane) → CC(C)CCC=O + N (ammonia); broken C-N in CC(N)CCC=O 86.2, C-H in C (methane) 104.7; formed C-C in CC(C)CCC=O 87.9, N-H in N (ammonia) 107.2; ΔH 190.9 - 195.1 = -4.2 kcal/mol

NC(=O)CSCCO + Cl (hydrogen chloride) → NC(=O)C(Cl)SCCO + [H][H] (hydrogen); broken C-H in NC(=O)CSCCO 91.6, Cl-H in Cl (hydrogen chloride) 103.0; formed C-Cl in NC(=O)C(Cl)SCCO 73.5, H-H in [H][H] (hydrogen) 104.1; ΔH 194.6 - 177.6 = 17.0 kcal/mol

C#CCC(N)O + N (ammonia) → C#CCC(N)N + O (water); broken C-O in C#CCC(N)O 95.4, N-H in N (ammonia) 107.2; formed C-N in C#CCC(N)N 83.6, O-H in O (water) 118.6; ΔH 202.6 - 202.2 = 0.4 kcal/mol